**Electron affinities of radicals, calculated (isolated molecules, 298.15 K, ±0.6 kcal/mol)**

radical	anion	electron affinity (kcal/mol)
[NH]CCCc1ccc(C(F)(F)F)cc1	[NH-]CCCc1ccc(C(F)(F)F)cc1	28.5